Computed conformers (gas phase, atoms numbered as in the SMILES, hydrogens last, machine-learned potential, ±0.004 eV)

CC(=O)Oc1nccc(C(F)F)n1:

conformer	shape	ΔE (eV)
1	C1-C2-O4-C5 179°; C2-O4-C5-N6 94°; C8-C9-C10-F11 -28°	0.000
2	C1-C2-O4-C5 37°; C2-O4-C5-N6 -149°; C8-C9-C10-F11 103°	0.155
3	C1-C2-O4-C5 -36°; C2-O4-C5-N6 -32°; C8-C9-C10-F11 -48°	0.159

FC(F)(F)O/C(=C/[C@H]1CSCC[C@H]1S)C1CCCCC1:

conformer	shape	ΔE (eV)
1	F1-C2-O5-C6 180°; C2-O5-C6-C7 1°; C6-C7-C8-C9 142°; C12-C13-S14-H30 -167°; O5-C6-C15-C16 64°; C7 on C8 equatorial; S14 on C13 axial; C6 on C15 equatorial	0.000
2	F1-C2-O5-C6 -56°; C2-O5-C6-C7 -11°; C6-C7-C8-C9 122°; C12-C13-S14-H30 -73°; O5-C6-C15-C16 57°; C7 on C8 equatorial; S14 on C13 axial; C6 on C15 equatorial	0.062
3	F1-C2-O5-C6 -60°; C2-O5-C6-C7 -1°; C6-C7-C8-C9 120°; C12-C13-S14-H30 -69°; O5-C6-C15-C16 -116°; C7 on C8 equatorial; S14 on C13 axial; C6 on C15 equatorial	0.140
4	F1-C2-O5-C6 -177°; C2-O5-C6-C7 -7°; C6-C7-C8-C9 -36°; C12-C13-S14-H30 51°; O5-C6-C15-C16 52°; C7 on C8 equatorial; S14 on C13 axial; C6 on C15 equatorial	0.189
5	F1-C2-O5-C6 -177°; C2-O5-C6-C7 -6°; C6-C7-C8-C9 126°; C12-C13-S14-H30 67°; O5-C6-C15-C16 -61°	0.219